Enthalpies of isomers, calculated (isolated molecules, 298.15 K)

C9H10OS (±0.2 kcal/mol):

isomer	ΔH relative to the lowest isomer listed (kcal/mol)
O=C[C@H]1CC[C@@H]1c1cccs1	0.0
O=C[C@H]1CC[C@H]1c1cccs1	0.7

C9H8N2O5 (±0.7 kcal/mol):

isomer	ΔH relative to the lowest isomer listed (kcal/mol)
O=C(O)c1cccc(C(=O)NC[N+](=O)[O-])c1	0.0
O=C(O)CC(=O)Nc1cccc([N+](=O)[O-])c1	0.9
O=C(N[C@H](C(=O)O)[N+](=O)[O-])c1ccccc1	6.7
NC(=O)c1cccc(C(=O)OC[N+](=O)[O-])c1	7.1
O=N[C@H](CC(=O)O)c1ccc([N+](=O)[O-])cc1	64.6

C11H12O2 (±0.2 kcal/mol):

isomer	ΔH relative to the lowest isomer listed (kcal/mol)
O=CC/C=C/c1cccc(CO)c1	0.0
O=CC/C=C\c1cccc(CO)c1	0.4

C2H4FNO2 (±0.3 kcal/mol):

isomer	ΔH relative to the lowest isomer listed (kcal/mol)
O=C(CF)NO	0.0
O/N=C(\O)CF	3.4
C[C@H](F)[N+](=O)[O-]	29.0